Molecules relaxed and distorted: calculated positions (pm); atoms in the order of the SMILES, hydrogens last

## CCCCOP(=O)(OC)OC

322 zJ higher:
atom x y z
C1 173.5 133.1 178.9
C2 179.7 193.7 39.5
C3 48.4 249.8 -14.2
C4 -64.7 144.7 -0.5
O5 -36.7 42.5 -83.8
P6 -86.0 -98.6 -41.9
O7 -79.6 -131.7 94.9
O8 -224.6 -109.7 -102.1
C9 -318.2 -221.2 -71.2
O10 1.5 -201.9 -131.1
C11 128.0 -234.9 -98.3
H12 111.3 48.8 187.4
H13 275.4 109.0 205.8
H14 133.4 220.8 252.5
H15 213.5 108.8 -28.8
H16 256.2 274.7 31.2
H17 54.1 281.0 -112.9
H18 16.8 336.8 54.0
H19 -161.7 199.8 -44.6
H20 -94.0 124.6 90.9
H21 -281.9 -309.0 -112.6
H22 -415.1 -192.3 -98.3
H23 -318.5 -240.2 38.8
H24 155.7 -317.9 -158.9
H25 122.5 -285.3 11.5
H26 187.8 -145.3 -95.0

Relaxed:
atom x y z
C1 172.7 140.3 180.4
C2 179.7 193.6 37.9
C3 47.6 250.8 -12.6
C4 -67.5 153.2 -6.1
O5 -34.5 37.5 -86.2
P6 -85.8 -103.4 -40.5
O7 -76.9 -130.6 102.8
O8 -230.2 -109.9 -102.1
C9 -314.8 -219.5 -65.2
O10 -4.7 -201.7 -132.6
C11 127.8 -237.8 -91.4
H12 106.2 54.3 188.1
H13 271.3 108.8 214.5
H14 136.8 217.1 249.2
H15 211.9 114.0 -29.6
H16 255.4 271.9 31.5
H17 59.0 285.2 -115.5
H18 19.4 337.8 47.4
H19 -158.6 196.7 -47.0
H20 -86.5 120.7 96.2
H21 -280.9 -310.4 -114.4
H22 -414.5 -194.2 -99.6
H23 -314.2 -232.8 42.6
H24 160.7 -316.0 -158.9
H25 126.6 -273.9 11.1
H26 194.1 -151.9 -99.8

## COc1ccc([C@H]2C=CCC2)cc1

Relaxed:
atom x y z
C1 -37.1 237.3 -417.4
O2 -124.7 171.5 -328.1
C3 -69.6 120.4 -214.7
C4 -158.5 57.0 -127.4
C5 -112.3 1.8 -9.5
C6 23.3 8.1 25.4
C7 72.4 -54.2 153.4
C8 -8.9 -19.7 276.0
C9 -27.1 -125.4 355.4
C10 39.1 -248.6 300.0
C11 67.1 -208.8 154.1
C12 109.9 71.7 -62.2
C13 65.3 128.0 -182.1
H14 40.4 169.6 -453.9
H15 -98.3 270.3 -500.6
H16 9.8 323.9 -370.2
H17 -263.1 52.8 -154.3
H18 -182.1 -46.5 57.6
H19 175.5 -20.7 169.3
H20 -43.2 80.8 296.3
H21 -78.3 -123.0 450.6
H22 -23.1 -337.8 307.7
H23 131.6 -269.6 354.5
H24 -16.6 -240.2 91.6
H25 157.5 -253.6 113.4
H26 215.1 78.3 -37.4
H27 136.0 176.7 -247.3

61 zJ higher:
atom x y z
C1 -40.5 238.4 -418.5
O2 -121.8 172.0 -329.5
C3 -70.9 120.5 -217.0
C4 -156.4 55.7 -125.2
C5 -112.1 2.7 -9.9
C6 23.1 10.7 26.1
C7 72.0 -57.9 149.5
C8 -11.2 -21.0 274.3
C9 -26.5 -123.9 355.8
C10 38.2 -246.6 299.9
C11 66.7 -210.8 156.5
C12 110.4 68.4 -63.1
C13 66.0 126.2 -183.8
H14 39.7 170.2 -456.0
H15 -99.8 271.0 -497.4
H16 6.2 321.9 -369.4
H17 -263.4 52.9 -154.5
H18 -180.3 -45.0 57.5
H19 177.6 -19.1 169.7
H20 -41.8 78.9 295.2
H21 -78.8 -122.0 451.2
H22 -21.7 -335.9 307.9
H23 132.6 -271.9 355.9
H24 -16.0 -238.0 91.8
H25 160.0 -250.8 115.9
H26 215.4 78.8 -35.5
H27 137.3 178.4 -248.6

## C/N=C(/F)Cc1ccc(OC)cc1

Relaxed:
atom x y z
C1 46.4 -48.2 362.9
N2 -1.2 -175.5 313.1
C3 -88.2 -179.5 223.8
F4 -123.8 -302.1 179.3
C5 -162.9 -72.7 149.2
C6 -91.9 -34.2 21.5
C7 -34.3 91.1 7.4
C8 33.1 127.9 -109.2
C9 43.3 36.5 -213.5
O10 106.3 61.0 -331.4
C11 166.6 187.9 -346.5
C12 -14.0 -90.2 -200.6
C13 -80.7 -124.8 -84.6
H14 47.2 -51.5 471.7
H15 -11.7 38.4 330.6
H16 149.3 -34.6 329.9
H17 -262.5 -111.1 127.5
H18 -174.2 14.9 212.6
H19 -41.9 162.9 88.1
H20 76.1 226.4 -116.6
H21 211.7 188.2 -445.2
H22 92.6 267.8 -340.2
H23 243.9 204.1 -271.2
H24 -5.1 -159.6 -282.9
H25 -124.2 -223.4 -75.5

1257 zJ higher:
atom x y z
C1 51.5 -55.3 362.6
N2 7.1 -180.8 297.1
C3 -98.8 -167.1 226.4
F4 -123.2 -306.8 186.6
C5 -148.8 -66.1 152.1
C6 -100.4 -16.5 28.9
C7 -40.3 88.3 8.2
C8 29.6 126.3 -109.1
C9 49.6 20.5 -224.3
O10 113.4 61.5 -329.3
C11 160.0 196.0 -352.1
C12 -30.3 -87.2 -196.0
C13 -77.0 -137.7 -83.9
H14 59.2 -31.6 470.7
H15 -12.9 44.5 325.7
H16 143.8 -32.1 324.9
H17 -265.4 -117.8 136.0
H18 -172.8 25.4 213.4
H19 -35.9 158.1 93.1
H20 72.5 234.9 -112.8
H21 211.8 179.6 -446.8
H22 93.9 268.2 -340.3
H23 243.5 208.8 -268.3
H24 -5.5 -169.1 -291.8
H25 -121.8 -216.8 -72.8

## C=CC[C@@H]1[C@H]2C=C[C@H]21

56 zJ higher:
atom x y z
C1 107.4 94.9 293.5
C2 14.7 53.9 198.6
C3 46.0 -57.1 100.1
C4 23.4 -2.5 -39.9
C5 -116.7 -11.1 -92.8
C6 -122.7 49.8 -234.0
C7 -31.7 -34.2 -279.9
C8 -7.2 -107.1 -143.4
H9 206.3 59.2 292.3
H10 78.7 174.6 362.7
H11 -83.8 91.6 199.6
H12 151.2 -86.4 113.0
H13 -16.9 -141.5 116.0
H14 83.9 78.0 -69.8
H15 -197.9 -38.4 -27.0
H16 -171.7 134.5 -275.8
H17 31.9 -41.1 -370.7
H18 -4.5 -213.4 -128.5

Relaxed:
atom x y z
C1 106.3 96.7 290.4
C2 18.2 50.9 201.6
C3 48.1 -54.2 99.2
C4 24.4 -4.2 -41.2
C5 -117.4 -11.7 -94.3
C6 -121.9 46.9 -233.6
C7 -27.4 -36.7 -280.4
C8 -10.4 -106.5 -147.3
H9 207.3 58.1 293.9
H10 79.7 173.5 361.6
H11 -82.2 92.1 200.1
H12 151.6 -87.3 109.9
H13 -15.6 -141.5 116.1
H14 84.0 81.0 -71.8
H15 -200.2 -38.8 -30.7
H16 -169.8 135.1 -273.4
H17 29.5 -41.2 -372.1
H18 -4.1 -212.3 -127.8

## CC(=O)Nc1ccc(C(F)(F)F)o1

Relaxed:
atom x y z
C1 -41.2 261.6 260.2
C2 32.6 152.1 187.8
O3 142.6 113.3 220.8
N4 -35.0 97.3 81.3
C5 14.8 -5.3 3.5
C6 129.8 -77.7 2.7
C7 115.3 -169.0 -106.9
C8 -5.4 -143.9 -162.0
C9 -78.0 -203.3 -276.6
F10 -4.2 -299.5 -331.9
F11 -195.0 -257.1 -240.1
F12 -105.5 -112.9 -371.3
O13 -69.4 -43.2 -95.5
H14 -72.8 223.4 357.2
H15 27.7 343.8 277.5
H16 -128.4 297.7 206.3
H17 -125.6 132.5 56.3
H18 211.8 -66.4 70.8
H19 185.8 -243.1 -140.0

44 zJ higher:
atom x y z
C1 -38.1 261.7 256.9
C2 32.6 151.0 191.1
O3 143.5 115.9 218.5
N4 -34.7 98.6 79.5
C5 14.5 -6.4 4.1
C6 129.3 -75.9 3.3
C7 114.9 -168.9 -107.2
C8 -3.4 -145.5 -163.3
C9 -78.9 -201.3 -272.1
F10 -6.8 -297.4 -329.3
F11 -196.7 -257.3 -237.4
F12 -103.4 -113.3 -370.7
O13 -69.7 -43.7 -93.7
H14 -74.7 224.7 357.4
H15 25.9 344.3 272.9
H16 -124.4 297.0 201.0
H17 -124.3 134.7 55.3
H18 209.6 -69.5 70.0
H19 187.8 -243.3 -143.2

## CC(C)(C)COC(=O)/C=C/N

Relaxed:
atom x y z
C1 208.0 58.6 127.5
C2 101.3 -45.4 160.2
C3 140.0 -180.4 100.2
C4 87.0 -58.6 311.6
C5 -33.5 -0.7 106.1
O6 -24.2 11.6 -36.3
C7 -137.0 52.9 -97.7
O8 -238.9 78.7 -37.6
C9 -117.6 60.7 -242.2
C10 -220.5 99.9 -319.2
N11 -217.5 117.4 -454.5
H12 182.1 155.6 170.5
H13 304.3 28.2 168.7
H14 218.8 70.8 19.9
H15 235.4 -213.8 141.1
H16 149.6 -173.5 -8.0
H17 65.0 -256.2 123.3
H18 181.7 -90.2 355.8
H19 11.2 -132.5 337.9
H20 58.9 36.6 356.9
H21 -62.6 95.6 148.3
H22 -111.6 -73.1 130.4
H23 -20.9 34.8 -282.7
H24 -314.3 124.4 -271.0
H25 -304.7 119.7 -503.7
H26 -140.3 79.0 -505.8

976 zJ higher:
atom x y z
C1 193.2 52.6 127.3
C2 102.6 -45.9 153.0
C3 131.2 -185.3 100.6
C4 90.5 -58.3 296.2
C5 -33.5 -1.9 105.4
O6 -26.9 17.5 -31.1
C7 -132.7 44.8 -88.1
O8 -242.8 70.7 -35.2
C9 -114.4 60.6 -240.1
C10 -223.7 103.1 -331.8
N11 -224.1 120.6 -444.4
H12 170.0 149.2 174.7
H13 314.8 19.0 163.6
H14 209.9 69.7 16.2
H15 255.9 -218.9 146.1
H16 138.9 -172.1 -8.6
H17 71.8 -272.6 124.4
H18 185.8 -95.1 353.3
H19 9.1 -135.1 328.7
H20 60.4 50.5 356.1
H21 -70.6 95.6 154.4
H22 -99.4 -68.8 125.5
H23 -12.8 31.2 -287.6
H24 -315.5 129.1 -272.8
H25 -309.8 117.7 -505.0
H26 -144.1 79.0 -502.6